Tautomers, computed (isolated molecules, 298.15 K, machine-learned potential, ±0.8 kcal/mol)

tautomer A                                          tautomer B                                    ΔH (A to B) (kcal/mol)  ΔG (A to B) (kcal/mol)
NC(=O)c1ccc(C#CC(=O)N=c2[nH]nno2)cn1                NC(=O)c1ccc(C#CC(=O)Nc2nnno2)cn1              -4.7                    -5.4
NC(=O)c1ccc(C#CC(O)=Nc2nnno2)cn1                    NC(=O)c1ccc(C#CC(=O)Nc2nnno2)cn1              -2.9                    -3.7
N=C(O)c1ccc(C#CC(=O)N=c2nn[nH]o2)cn1                NC(=O)c1ccc(C#CC(=O)Nc2nnno2)cn1              -44.6                   -45.2
N=C(O)c1ccc(C#CC(O)=Nc2nnno2)cn1                    NC(=O)c1ccc(C#CC(=O)Nc2nnno2)cn1              -14.7                   -16.1
NC(=O)c1ccc2c(=NO)ccnc-2[nH]1                       NC(=O)c1ccc2c(NO)ccnc2n1                      -9.1                    -8.4
N=C(O)C1=CCc2c(N=O)ccnc2N1                          NC(=O)c1ccc2c(NO)ccnc2n1                      -36.7                   -36.3
NC(=O)C1C=Cc2c(N=O)ccnc2N1                          NC(=O)c1ccc2c(NO)ccnc2n1                      -27.0                   -26.8
NC(O)=C1C=Cc2c(N=O)ccnc2N1                          NC(=O)c1ccc2c(NO)ccnc2n1                      -41.0                   -40.6
NC(O)=c1ccc2cnc(=CC(Cl)c3cnc(NO)[nH]3)c=2[nH]1      NC(=O)c1ccc2c[nH]c(CC(Cl)c3c[nH]c(NO)n3)c2n1  -55.7                   -53.2
N=C(O)c1ccc2cnc(CC(Cl)c3c[nH]c(NO)n3)c-2[nH]1       NC(=O)c1ccc2c[nH]c(CC(Cl)c3c[nH]c(NO)n3)c2n1  -29.3                   -28.6
NC(O)=c1ccc2cnc(=CC(Cl)c3c[nH]c(=NO)[nH]3)c=2[nH]1  NC(=O)c1ccc2c[nH]c(CC(Cl)c3c[nH]c(NO)n3)c2n1  -61.6                   -58.3
NC(=O)c1ccc2cnc(CC(Cl)c3c[nH]c(=NO)[nH]3)c-2[nH]1   NC(=O)c1ccc2c[nH]c(CC(Cl)c3c[nH]c(NO)n3)c2n1  -19.3                   -18.9
N=C(O)c1cccc(C(F)F)c1                               NC(=O)c1cccc(C(F)F)c1                         -11.6                   -11.9
N=C(O)c1cccc(N)c1CCc1ccccc1                         NC(=O)c1cccc(N)c1CCc1ccccc1                   -13.6                   -13.5
N=C(O)c1cccc(OC2CCNC2)c1                            NC(=O)c1cccc(OC2CCNC2)c1                      -13.1                   -13.4
N=C(O)c1cccc2cccc(F)c12                             NC(=O)c1cccc2cccc(F)c12                       -14.1                   -14.3